Bond lengths and angles, calculated (gas phase, atoms numbered as in the SMILES, hydrogens last):

c1ncc2nnc3c(c2n1)CCCCS3:

bond: length (Å)
C1:N2: 1.365
N2:C3: 1.309
C3:C4: 1.416
C4:N5: 1.358
N5:N6: 1.298
N6:C7: 1.368
C7:C8: 1.386
C8:C9: 1.412
C9:N10: 1.364
C8-C11: 1.496
C11-C12: 1.534
C12-C13: 1.522
C13-C14: 1.520
C14-S15: 1.816
N10:C1: 1.309
C9:C4: 1.401
S15-C7: 1.760

angle: value (degrees)
N2-C1-N10: 128.1
C1-N2-C3: 115.9
N2-C3-C4: 121.9
C3-C4-N5: 118.8
C3-C4-C9: 117.3
N5-C4-C9: 123.9
C4-N5-N6: 118.6
N5-N6-C7: 120.5
N6-C7-C8: 124.6
N6-C7-S15: 112.8
C8-C7-S15: 122.6
C7-C8-C9: 114.7
C7-C8-C11: 124.0
C9-C8-C11: 121.2

CS(=O)(=O)[C@@H]1CC[C@@H](COc2cc3nc[nH]c3cc2B(O)O)O1:

bond: length (Å)
C1-S2: 1.762
S2=O3: 1.437
S2=O4: 1.436
S2-C5: 1.804
C5-C6: 1.539
C6-C7: 1.533
C7-C8: 1.518
C8-C9: 1.503
C9-O10: 1.414
O10-C11: 1.374
C11:C12: 1.382
C12:C13: 1.398
C13:N14: 1.384
N14:C15: 1.308
C15:N16: 1.364
N16:C17: 1.381
C17:C18: 1.389
C18:C19: 1.392
C19-B20: 1.569
B20-O21: 1.367
B20-O22: 1.361
C8-O23: 1.438
O23-C5: 1.407
C19:C11: 1.419
C17:C13: 1.401

angle: value (degrees)
C1-S2-O3: 108.5
C1-S2-O4: 109.0
C1-S2-C5: 103.8
O3-S2-O4: 119.9
O3-S2-C5: 107.6
O4-S2-C5: 106.8
S2-C5-C6: 109.1
S2-C5-O23: 109.7
C6-C5-O23: 108.0
C5-C6-C7: 103.0
C6-C7-C8: 102.5
C7-C8-C9: 115.5
C7-C8-O23: 103.8
C9-C8-O23: 107.4

CS(=O)(=O)[C@@H]1CC[C@H](COc2cc3nc[nH]c3cc2B(O)O)O1:

bond: length (Å)
C1-S2: 1.763
S2=O3: 1.438
S2=O4: 1.435
S2-C5: 1.810
C5-C6: 1.523
C6-C7: 1.531
C7-C8: 1.527
C8-C9: 1.508
C9-O10: 1.418
O10-C11: 1.376
C11:C12: 1.383
C12:C13: 1.398
C13:N14: 1.385
N14:C15: 1.308
C15:N16: 1.364
N16:C17: 1.381
C17:C18: 1.389
C18:C19: 1.394
C19-B20: 1.568
B20-O21: 1.359
B20-O22: 1.368
C8-O23: 1.444
O23-C5: 1.402
C19:C11: 1.419
C17:C13: 1.401

angle: value (degrees)
C1-S2-O3: 108.1
C1-S2-O4: 109.3
C1-S2-C5: 103.1
O3-S2-O4: 119.8
O3-S2-C5: 108.2
O4-S2-C5: 107.0
S2-C5-C6: 110.2
S2-C5-O23: 109.9
C6-C5-O23: 107.1
C5-C6-C7: 102.6
C6-C7-C8: 103.6
C7-C8-C9: 113.4
C7-C8-O23: 106.8
C9-C8-O23: 108.6

O=C(c1cc(C(F)(F)F)nnn1)c1ccccc1C(F)F:

bond: length (Å)
O1=C2: 1.212
C2-C3: 1.508
C3:C4: 1.388
C4:C5: 1.373
C5-C6: 1.513
C6-F7: 1.335
C6-F8: 1.328
C6-F9: 1.329
C5:N10: 1.338
N10:N11: 1.313
N11:N12: 1.329
C2-C13: 1.493
C13:C14: 1.396
C14:C15: 1.387
C15:C16: 1.388
C16:C17: 1.390
C17:C18: 1.391
C18-C19: 1.504
C19-F20: 1.355
C19-F21: 1.367
N12:C3: 1.330
C18:C13: 1.401

angle: value (degrees)
O1-C2-C3: 117.5
O1-C2-C13: 121.3
C3-C2-C13: 121.0
C2-C3-C4: 119.6
C2-C3-N12: 118.2
C4-C3-N12: 122.2
C3-C4-C5: 114.1
C4-C5-C6: 122.6
C4-C5-N10: 122.9
C6-C5-N10: 114.5
C5-C6-F7: 110.4
C5-C6-F8: 111.1
C5-C6-F9: 110.9
F7-C6-F8: 108.0

CNc1ccn(C(=O)O[C@@H]2CCCN[C@@H]3CCC[C@@H]32)c1:

bond: length (Å)
C1-N2: 1.449
N2-C3: 1.392
C3:C4: 1.437
C4:C5: 1.362
C5:N6: 1.383
N6-C7: 1.384
C7=O8: 1.205
C7-O9: 1.333
O9-C10: 1.443
C10-C11: 1.524
C11-C12: 1.523
C12-C13: 1.520
C13-N14: 1.460
N14-C15: 1.454
C15-C16: 1.529
C16-C17: 1.523
C17-C18: 1.526
C18-C19: 1.541
N6:C20: 1.394
C20:C3: 1.368
C19-C10: 1.520
C19-C15: 1.562

angle: value (degrees)
C1-N2-C3: 115.9
N2-C3-C4: 124.8
N2-C3-C20: 127.5
C4-C3-C20: 107.7
C3-C4-C5: 107.7
C4-C5-N6: 107.8
C5-N6-C7: 126.8
C5-N6-C20: 109.5
C7-N6-C20: 123.7
N6-C7-O8: 123.7
N6-C7-O9: 109.8
O8-C7-O9: 126.5
C7-O9-C10: 116.4
O9-C10-C11: 110.2

CNc1ccn(C(=O)O[C@@H]2CCCN[C@@H]3CCC[C@H]32)c1:

bond: length (Å)
C1-N2: 1.448
N2-C3: 1.392
C3:C4: 1.437
C4:C5: 1.361
C5:N6: 1.380
N6-C7: 1.384
C7=O8: 1.205
C7-O9: 1.336
O9-C10: 1.454
C10-C11: 1.526
C11-C12: 1.529
C12-C13: 1.534
C13-N14: 1.457
N14-C15: 1.451
C15-C16: 1.525
C16-C17: 1.523
C17-C18: 1.535
C18-C19: 1.545
N6:C20: 1.398
C20:C3: 1.368
C19-C10: 1.514
C19-C15: 1.550

angle: value (degrees)
C1-N2-C3: 116.0
N2-C3-C4: 124.7
N2-C3-C20: 127.5
C4-C3-C20: 107.8
C3-C4-C5: 107.6
C4-C5-N6: 108.1
C5-N6-C7: 123.1
C5-N6-C20: 109.3
C7-N6-C20: 127.6
N6-C7-O8: 123.5
N6-C7-O9: 110.6
O8-C7-O9: 125.9
C7-O9-C10: 115.5
O9-C10-C11: 110.0